Relaxed molecules, calculated positions (Å). Atoms in the order of the SMILES, hydrogens last

atom x y z
C1 1.522 -2.100 -0.787
S2 1.926 -0.351 -0.916
O3 1.888 -0.019 -2.358
C4 0.434 0.255 -0.192
C5 -0.418 1.028 -0.867
C6 -1.512 1.533 0.034
C7 -1.379 0.636 1.278
C8 0.079 0.137 1.270
H9 1.390 -2.373 0.259
H10 0.616 -2.280 -1.362
H11 2.360 -2.646 -1.211
H12 -0.291 1.295 -1.906
H13 -1.336 2.585 0.274
H14 -2.500 1.473 -0.422
H15 -2.044 -0.222 1.171
H16 -1.641 1.146 2.203
H17 0.734 0.777 1.867
H18 0.173 -0.875 1.663

SMILES: C[S@@](=O)C1=CCCC1


atom x y z
C1 -1.059 -0.909 3.624
C2 -1.043 -0.089 2.575
C3 -0.256 1.184 2.518
C4 0.835 1.145 1.453
C5 0.299 1.116 0.036
O6 -0.877 1.299 -0.207
C7 1.323 0.927 -1.022
C8 1.238 0.217 -2.162
C9 0.197 -0.686 -2.656
C10 0.315 -1.125 -3.920
C11 -0.923 -1.165 -1.780
H12 -1.638 -1.822 3.618
H13 -0.497 -0.685 4.522
H14 -1.622 -0.336 1.692
H15 -0.925 2.016 2.295
H16 0.200 1.370 3.490
H17 1.479 2.027 1.527
H18 1.489 0.281 1.594
H19 2.260 1.437 -0.827
H20 2.101 0.277 -2.816
H21 1.132 -0.803 -4.551
H22 -0.408 -1.805 -4.346
H23 -0.544 -1.502 -0.815
H24 -1.435 -1.999 -2.257
H25 -1.639 -0.371 -1.581

SMILES: C=CCCC(=O)/C=C\C(=C)C


atom x y z
C1 1.791 -1.972 -0.116
C2 1.663 -0.935 -0.717
C3 1.461 0.318 -1.442
C4 -0.024 0.627 -1.693
C5 -0.749 0.960 -0.408
O6 -0.951 2.103 -0.046
N7 -1.166 -0.126 0.317
C8 -1.656 0.067 1.660
C9 -0.594 -0.056 2.673
N10 0.245 -0.186 3.457
H11 1.936 -2.873 0.427
H12 1.975 0.259 -2.401
H13 1.915 1.138 -0.884
H14 -0.105 1.501 -2.334
H15 -0.493 -0.222 -2.189
H16 -0.734 -1.010 0.099
H17 -2.433 -0.660 1.885
H18 -2.081 1.067 1.715

SMILES: C#CCCC(=O)NCC#N


atom x y z
C1 0.544 -1.907 1.637
C2 -0.229 -0.706 1.164
O3 -1.440 -0.722 1.064
C4 0.568 0.508 0.780
Si5 0.974 0.521 -1.052
O6 -0.394 0.398 -1.959
C7 -1.591 1.035 -1.686
Cl8 -1.373 2.813 -1.471
H9 1.049 -1.670 2.574
H10 1.317 -2.162 0.911
H11 -0.125 -2.749 1.782
H12 1.514 0.557 1.325
H13 -0.013 1.406 0.994
H14 1.769 -0.663 -1.412
H15 1.723 1.750 -1.356
H16 -2.255 0.915 -2.533
H17 -2.036 0.678 -0.762

SMILES: CC(=O)C[SiH2]OCCl


atom x y z
C1 1.872 2.575 0.588
C2 1.474 1.228 0.061
O3 2.113 0.641 -0.785
C4 0.199 0.630 0.659
C5 0.566 -0.148 1.898
C6 0.485 -1.476 1.989
C7 0.022 -2.363 0.871
C8 0.029 -1.640 -0.472
C9 -0.585 -0.256 -0.310
S10 -0.708 0.614 -1.912
C11 -2.324 -0.030 -2.357
O12 -0.910 2.052 -1.576
H13 1.164 3.305 0.188
H14 1.801 2.604 1.675
H15 2.878 2.823 0.266
H16 -0.435 1.470 0.945
H17 0.914 0.426 2.749
H18 0.751 -1.951 2.925
H19 -0.984 -2.728 1.101
H20 0.659 -3.249 0.820
H21 -0.524 -2.223 -1.211
H22 1.049 -1.525 -0.833
H23 -1.605 -0.339 0.077
H24 -2.284 -1.117 -2.401
H25 -2.572 0.370 -3.337
H26 -3.048 0.309 -1.618

SMILES: CC(=O)[C@@H]1C=CCC[C@@H]1[S@@](C)=O


atom x y z
C1 -0.077 -1.460 -1.429
C2 0.490 -0.267 -0.675
S3 -0.598 0.164 0.662
C4 0.203 1.548 1.412
O5 -1.838 0.618 0.102
O6 -0.593 -0.915 1.608
H7 -1.057 -1.222 -1.836
H8 0.587 -1.722 -2.249
H9 -0.173 -2.318 -0.768
H10 1.459 -0.490 -0.229
H11 0.573 0.616 -1.308
H12 1.177 1.242 1.781
H13 0.281 2.355 0.689
H14 -0.436 1.846 2.240

SMILES: CCS(C)(=O)=O